Computed isomers (isolated molecules, 298.15 K)

C12H15BrClN3OS (±1.2 kJ/mol):

| isomer | ΔH relative to the lowest isomer listed (kJ/mol) |
| --- | --- |
| O=C(Nc1nsc(Br)c1Cl)[C@@H]1CN[C@H]2CCC[C@H]2C1 | 0.0 |
| O=C(Nc1nsc(Br)c1Cl)[C@@H]1CN[C@@H]2CCC[C@@H]2C1 | 9.1 |
| O=C(Nc1nsc(Br)c1Cl)[C@@H]1CN[C@H]2CCC[C@@H]2C1 | 6.9 |
| O=C(Nc1nsc(Br)c1Cl)[C@@H]1CN[C@@H]2CCC[C@H]2C1 | 5.8 |

C7H4FNO2 (±2 kJ/mol):

| isomer | ΔH relative to the lowest isomer listed (kJ/mol) |
| --- | --- |
| Fc1cc(-c2ccco2)on1 | 186.5 |
| Fc1cc(-c2ccco2)no1 | 190.0 |
| O=C(F)C(=O)c1ccncc1 | 0.0 |

C9H15NO2 (±0.9 kJ/mol):

| isomer | ΔH relative to the lowest isomer listed (kJ/mol) |
| --- | --- |
| CC(=O)N/C=C(/CCO)C1CC1 | 6.1 |
| CC(=O)N/C=C(\CCO)C1CC1 | 0.0 |

C15H23NO2 (±1.2 kJ/mol):

| isomer | ΔH relative to the lowest isomer listed (kJ/mol) |
| --- | --- |
| O=C[C@@H]1[C@H]2[C@@H](CC[C@@H]3CCCC[C@H]32)C[C@@H]1/C=N/O | 31.0 |
| O=C[C@@H]1[C@H]2[C@@H](CC[C@@H]3CCCC[C@@H]32)C[C@@H]1/C=N\O | 0.0 |
| O=C[C@@H]1[C@@H]2[C@@H](CC[C@@H]3CCCC[C@@H]32)C[C@@H]1/C=N\O | 16.5 |
| O=C[C@@H]1[C@@H]2[C@@H](CC[C@@H]3CCCC[C@@H]32)C[C@H]1/C=N/O | 4.5 |

C9H12N2O2 (±2 kJ/mol):

| isomer | ΔH relative to the lowest isomer listed (kJ/mol) |
| --- | --- |
| CC(C)[C@@H]1C(=O)NC(=O)[C@H]1CC#N | 0.0 |
| CC(=O)N[C@@H]1CCC(=O)[C@@H](C#N)C1 | 63.8 |
| CC(=O)N[C@@H]1C[C@@H](C#N)CCC1=O | 43.9 |

C8H14O3 (±0.9 kJ/mol):

| isomer | ΔH relative to the lowest isomer listed (kJ/mol) |
| --- | --- |
| COC/C=C/[C@@H](C=O)CCO | 6.8 |
| COC/C=C\[C@@H](C=O)CCO | 0.0 |

C13H19N5O3S (±1.3 kJ/mol):

| isomer | ΔH relative to the lowest isomer listed (kJ/mol) |
| --- | --- |
| NC(=O)NN[C@@H]1CC[C@H](OC(=O)c2cccnn2)CC[C@@H]1S | 1.1 |
| NC(=O)NN[C@@H]1CC[C@@H](OC(=O)c2cccnn2)CC[C@H]1S | 1.1 |
| NC(=O)NN[C@@H]1CC[C@@H](OC(=O)c2cccnn2)CC[C@@H]1S | 0.0 |
| NC(=O)NN[C@@H]1CC[C@H](OC(=O)c2cccnn2)CC[C@H]1S | 7.5 |

C11H16O2 (±1 kJ/mol):

| isomer | ΔH relative to the lowest isomer listed (kJ/mol) |
| --- | --- |
| O=C(O)[C@@H]1CCC=C[C@@H]1C1CCC1 | 3.2 |
| O=C(O)[C@@H]1CCC=C[C@H]1C1CCC1 | 0.0 |